Bond dissociation enthalpies, calculated (isolated molecules, 298.15 K, some bonds left out, from a machine-learned potential, ±0.03 eV)

**Cc1cc(C(N)=O)nnc1O**

| bond | radicals formed | bond dissociation enthalpy (eV) |
| --- | --- | --- |
| C-H | [CH2]c1cc(C(N)=O)nnc1O + [H] (hydrogen atom) | 3.927 |
| O-H | Cc1cc(C(N)=O)nnc1[O] + [H] (hydrogen atom) | 4.294 |
| C-C | Cc1c[c]nnc1O + N[C]=O | 4.444 |
| C-N | Cc1cc([C]=O)nnc1O + [NH2] (amino radical) | 4.569 |
| C-C | [CH3] (methyl radical) + NC(=O)c1c[c]c(O)nn1 | 4.615 |
| C-H | Cc1[c]c(C(N)=O)nnc1O + [H] (hydrogen atom) | 4.987 |
| C-O | Cc1[c]nnc(C(N)=O)c1 + [OH] (hydroxyl radical) | 5.056 |

**Cc1cc(C(O)c2c(S)cccc2OCS(N)(=O)=O)n[nH]1**

| bond | radicals formed | bond dissociation enthalpy (eV) |
| --- | --- | --- |
| C-O | Cc1cc(C(O)c2c([O])cccc2S)n[nH]1 + [CH2]S(N)(=O)=O | 2.823 |
| C-S | [CH2]Oc1cccc(S)c1C(O)c1cc(C)[nH]n1 + N[S](=O)=O | 3.154 |
| C-O | Cc1cc([CH]c2c(S)cccc2OCS(N)(=O)=O)n[nH]1 + [OH] (hydroxyl radical) | 3.434 |
| S-H | Cc1cc(C(O)c2c([S])cccc2OCS(N)(=O)=O)n[nH]1 + [H] (hydrogen atom) | 3.480 |
| C-H | Cc1cc([C](O)c2c(S)cccc2OCS(N)(=O)=O)n[nH]1 + [H] (hydrogen atom) | 3.508 |
| C-S | Cc1cc(C(O)c2[c]cccc2OCS(N)(=O)=O)n[nH]1 + [SH] (sulfanyl radical) | 3.728 |
| C-H | [CH2]c1cc(C(O)c2c(S)cccc2OCS(N)(=O)=O)n[nH]1 + [H] (hydrogen atom) | 3.941 |
| C-C | Cc1cc([CH]O)n[nH]1 + NS(=O)(=O)COc1[c]c(S)ccc1 | 3.969 |
| C-C | Cc1c[c]n[nH]1 + NS(=O)(=O)COc1cccc(S)c1[CH]O | 4.127 |
| C-H | Cc1cc(C(O)c2c(S)cccc2O[CH]S(N)(=O)=O)n[nH]1 + [H] (hydrogen atom) | 4.250 |
| C-O | Cc1cc(C(O)c2[c]cccc2S)n[nH]1 + NS(=O)(=O)C[O] | 4.518 |
| N-H | CC1=CC(C(O)c2c(S)cccc2OCS(N)(=O)=O)=N[N]1 + [H] (hydrogen atom) | 4.532 |
| O-H | Cc1cc(C([O])c2c(S)cccc2OCS(N)(=O)=O)n[nH]1 + [H] (hydrogen atom) | 4.649 |
| N-H | Cc1cc(C(O)c2c(S)cccc2OCS([NH])(=O)=O)n[nH]1 + [H] (hydrogen atom) | 4.789 |
| C-H | Cc1cc(C(O)c2c(OCS(N)(=O)=O)[c]ccc2S)n[nH]1 + [H] (hydrogen atom) | 4.828 |
| C-C | [CH3] (methyl radical) + NS(=O)(=O)COc1cccc(S)c1C(O)c1c[c][nH]n1 | 4.874 |
| C-H | Cc1cc(C(O)c2c(S)c[c]cc2OCS(N)(=O)=O)n[nH]1 + [H] (hydrogen atom) | 4.899 |
| C-H | Cc1cc(C(O)c2c(S)[c]ccc2OCS(N)(=O)=O)n[nH]1 + [H] (hydrogen atom) | 4.953 |
| C-H | Cc1[c]c(C(O)c2c(S)cccc2OCS(N)(=O)=O)n[nH]1 + [H] (hydrogen atom) | 5.260 |

**Cc1cc(C)c(Br)c(OC2(CCO)CC(Br)SCS2)c1C**

| bond | radicals formed | bond dissociation enthalpy (eV) |
| --- | --- | --- |
| C-O | Cc1cc(C)c(Br)c([O])c1C + OCC[C]1CC(Br)SCS1 | 2.327 |
| C-Br | Cc1cc(C)c(Br)c(OC2(CCO)C[CH]SCS2)c1C + [Br] (bromine atom) | 2.674 |
| C-C | Cc1cc(C)c(Br)c(O[C]2CC(Br)SCS2)c1C + [CH2]CO | 3.416 |
| C-Br | Cc1[c]c(OC2(CCO)CC(Br)SCS2)c(C)c(C)c1 + [Br] (bromine atom) | 3.453 |
| C-C | [CH2]C1(Oc2c(C)c(C)cc(C)c2Br)CC(Br)SCS1 + [CH2]O | 3.700 |
| C-H | [CH2]c1c(C)cc(C)c(Br)c1OC1(CCO)CC(Br)SCS1 + [H] (hydrogen atom) | 3.855 |
| C-H | Cc1cc(C)c(Br)c(OC2(CCO)CC(Br)S[CH]S2)c1C + [H] (hydrogen atom) | 3.866 |
| C-H | [CH2]c1cc(C)c(C)c(OC2(CCO)CC(Br)SCS2)c1Br + [H] (hydrogen atom) | 3.910 |
| C-H | [CH2]c1cc(C)c(Br)c(OC2(CCO)CC(Br)SCS2)c1C + [H] (hydrogen atom) | 3.934 |
| C-O | Cc1[c]c(Br)c(C)cc1C + [O]C1(CCO)CC(Br)SCS1 | 3.959 |
| C-H | Cc1cc(C)c(Br)c(OC2(CCO)C[C](Br)SCS2)c1C + [H] (hydrogen atom) | 4.002 |
| C-O | [CH2]CC1(Oc2c(C)c(C)cc(C)c2Br)CC(Br)SCS1 + [OH] (hydroxyl radical) | 4.031 |
| C-H | Cc1cc(C)c(Br)c(OC2(C[CH]O)CC(Br)SCS2)c1C + [H] (hydrogen atom) | 4.095 |
| C-H | Cc1cc(C)c(Br)c(OC2(CCO)[CH]C(Br)SCS2)c1C + [H] (hydrogen atom) | 4.216 |
| C-C | Cc1[c]c(OC2(CCO)CC(Br)SCS2)c(Br)c(C)c1 + [CH3] (methyl radical) | 4.269 |
| C-C | [CH3] (methyl radical) + Cc1[c]cc(C)c(Br)c1OC1(CCO)CC(Br)SCS1 | 4.424 |
| O-H | Cc1cc(C)c(Br)c(OC2(CC[O])CC(Br)SCS2)c1C + [H] (hydrogen atom) | 4.546 |
| C-C | Cc1c[c]c(Br)c(OC2(CCO)CC(Br)SCS2)c1C + [CH3] (methyl radical) | 4.550 |
| C-H | Cc1[c]c(C)c(Br)c(OC2(CCO)CC(Br)SCS2)c1C + [H] (hydrogen atom) | 4.884 |

**Cc1cc(C=NO)c2c(c1)CCCC2**

| bond | radicals formed | bond dissociation enthalpy (eV) |
| --- | --- | --- |
| N-O | Cc1cc(C=[N])c2c(c1)CCCC2 + [OH] (hydroxyl radical) | 2.641 |
| O-H | Cc1cc(C=N[O])c2c(c1)CCCC2 + [H] (hydrogen atom) | 3.573 |
| C-H | Cc1cc(C=NO)c2c(c1)CCC[CH]2 + [H] (hydrogen atom) | 3.681 |
| C-H | Cc1cc2c(c(C=NO)c1)CCC[CH]2 + [H] (hydrogen atom) | 3.724 |
| C-H | [CH2]c1cc(C=NO)c2c(c1)CCCC2 + [H] (hydrogen atom) | 3.892 |
| C-H | Cc1cc(C=NO)c2c(c1)CC[CH]C2 + [H] (hydrogen atom) | 4.273 |
| C-H | Cc1cc(C=NO)c2c(c1)C[CH]CC2 + [H] (hydrogen atom) | 4.295 |
| C-H | Cc1cc([C]=NO)c2c(c1)CCCC2 + [H] (hydrogen atom) | 4.370 |
| C-C | [CH3] (methyl radical) + ON=Cc1c[c]cc2c1CCCC2 | 4.481 |
| C-C | Cc1c[c]c2c(c1)CCCC2 + [CH]=NO | 4.780 |
| C-H | Cc1[c]c2c(c(C=NO)c1)CCCC2 + [H] (hydrogen atom) | 4.865 |
| C-H | Cc1[c]c(C=NO)c2c(c1)CCCC2 + [H] (hydrogen atom) | 4.896 |

**Cc1cc(C=Nc2c[nH]c(COC=O)c2C=NO)n[nH]1**

| bond | radicals formed | bond dissociation enthalpy (eV) |
| --- | --- | --- |
| N-O | Cc1cc(C=Nc2c[nH]c(COC=O)c2C=[N])n[nH]1 + [OH] (hydroxyl radical) | 2.676 |
| C-O | [CH2]c1[nH]cc(N=Cc2cc(C)[nH]n2)c1C=NO + [O]C=O | 3.354 |
| O-H | Cc1cc(C=Nc2c[nH]c(COC=O)c2C=N[O])n[nH]1 + [H] (hydrogen atom) | 3.668 |
| C-H | Cc1cc(C=Nc2c[nH]c([CH]OC=O)c2C=NO)n[nH]1 + [H] (hydrogen atom) | 3.833 |
| C-H | [CH2]c1cc(C=Nc2c[nH]c(COC=O)c2C=NO)n[nH]1 + [H] (hydrogen atom) | 3.906 |
| N-H | Cc1cc(C=NC2=C[N]C(COC=O)=C2C=NO)n[nH]1 + [H] (hydrogen atom) | 4.066 |
| C-N | Cc1cc(C=[N])n[nH]1 + O=COCc1[nH]c[c]c1C=NO | 4.291 |
| N-H | CC1=CC(C=Nc2c[nH]c(COC=O)c2C=NO)=N[N]1 + [H] (hydrogen atom) | 4.304 |
| C-H | Cc1cc(C=Nc2c[nH]c(CO[C]=O)c2C=NO)n[nH]1 + [H] (hydrogen atom) | 4.304 |
| C-H | Cc1cc([C]=Nc2c[nH]c(COC=O)c2C=NO)n[nH]1 + [H] (hydrogen atom) | 4.320 |
| C-O | Cc1cc(C=Nc2c[nH]c(C[O])c2C=NO)n[nH]1 + [CH]=O (formyl radical) | 4.343 |
| C-H | Cc1cc(C=Nc2c[nH]c(COC=O)c2[C]=NO)n[nH]1 + [H] (hydrogen atom) | 4.458 |
| C-C | [CH3] (methyl radical) + O=COCc1[nH]cc(N=Cc2c[c][nH]n2)c1C=NO | 4.837 |
| C-C | Cc1cc(C=Nc2c[nH][c]c2C=NO)n[nH]1 + [CH2]OC=O | 4.890 |
| C-C | Cc1c[c]n[nH]1 + [CH]=Nc1c[nH]c(COC=O)c1C=NO | 4.896 |
| C-C | Cc1cc(C=Nc2[c]c(COC=O)[nH]c2)n[nH]1 + [CH]=NO | 5.160 |
| C-H | Cc1cc(C=Nc2[c][nH]c(COC=O)c2C=NO)n[nH]1 + [H] (hydrogen atom) | 5.185 |
| C-H | Cc1[c]c(C=Nc2c[nH]c(COC=O)c2C=NO)n[nH]1 + [H] (hydrogen atom) | 5.274 |

**Cc1cc(CC(C)C)cc2c(C(Br)OC(F)(F)F)csc12**

| bond | radicals formed | bond dissociation enthalpy (eV) |
| --- | --- | --- |
| C-Br | Cc1cc(CC(C)C)cc2c([CH]OC(F)(F)F)csc12 + [Br] (bromine atom) | 2.404 |
| C-C | [CH2]c1cc(C)c2scc(C(Br)OC(F)(F)F)c2c1 + C[CH]C (isopropyl radical) | 3.330 |
| C-O | Cc1cc(CC(C)C)cc2c([CH]Br)csc12 + [O]C(F)(F)F | 3.609 |
| C-H | Cc1cc([CH]C(C)C)cc2c(C(Br)OC(F)(F)F)csc12 + [H] (hydrogen atom) | 3.862 |
| C-C | C[CH]Cc1cc(C)c2scc(C(Br)OC(F)(F)F)c2c1 + [CH3] (methyl radical) | 3.873 |
| C-H | Cc1cc(CC(C)C)cc2c([C](Br)OC(F)(F)F)csc12 + [H] (hydrogen atom) | 3.883 |
| C-H | [CH2]c1cc(CC(C)C)cc2c(C(Br)OC(F)(F)F)csc12 + [H] (hydrogen atom) | 3.900 |
| C-H | C[C](C)Cc1cc(C)c2scc(C(Br)OC(F)(F)F)c2c1 + [H] (hydrogen atom) | 4.219 |
| C-H | [CH2]C(C)Cc1cc(C)c2scc(C(Br)OC(F)(F)F)c2c1 + [H] (hydrogen atom) | 4.427 |
| C-C | Cc1c[c]cc2c(C(Br)OC(F)(F)F)csc12 + [CH2]C(C)C | 4.531 |
| C-C | [CH3] (methyl radical) + CC(C)Cc1c[c]c2scc(C(Br)OC(F)(F)F)c2c1 | 4.579 |
| C-C | Cc1cc(CC(C)C)cc2[c]csc12 + FC(F)(F)O[CH]Br | 4.656 |
| C-H | Cc1[c]c(CC(C)C)cc2c(C(Br)OC(F)(F)F)csc12 + [H] (hydrogen atom) | 4.897 |
| C-H | Cc1cc(CC(C)C)[c]c2c(C(Br)OC(F)(F)F)csc12 + [H] (hydrogen atom) | 4.911 |
| C-H | Cc1cc(CC(C)C)cc2c(C(Br)OC(F)(F)F)[c]sc12 + [H] (hydrogen atom) | 5.139 |
| C-F | Cc1cc(CC(C)C)cc2c(C(Br)O[C](F)F)csc12 + [F] (fluorine atom) | 5.488 |

**Cc1cc(CCO)c(CCO)c(Cl)c1Oc1nnc[nH]1**

| bond | radicals formed | bond dissociation enthalpy (eV) |
| --- | --- | --- |
| C-C | [CH2]c1c(CCO)cc(C)c(Oc2nnc[nH]2)c1Cl + [CH2]O | 3.244 |
| C-C | [CH2]c1cc(C)c(Oc2nnc[nH]2)c(Cl)c1CCO + [CH2]O | 3.277 |
| C-O | Cc1[c]c(Cl)c(CCO)c(CCO)c1 + [O]c1nnc[nH]1 | 3.282 |
| C-O | Cc1cc(CCO)c(CCO)c(Cl)c1[O] + [c]1nnc[nH]1 | 3.635 |
| C-H | Cc1cc([CH]CO)c(CCO)c(Cl)c1Oc1nnc[nH]1 + [H] (hydrogen atom) | 3.936 |
| C-H | [CH2]c1cc(CCO)c(CCO)c(Cl)c1Oc1nnc[nH]1 + [H] (hydrogen atom) | 3.943 |
| N-H | Cc1cc(CCO)c(CCO)c(Cl)c1OC1=NN=C[N]1 + [H] (hydrogen atom) | 4.079 |
| C-H | Cc1cc(CCO)c([CH]CO)c(Cl)c1Oc1nnc[nH]1 + [H] (hydrogen atom) | 4.098 |
| C-H | Cc1cc(CCO)c(C[CH]O)c(Cl)c1Oc1nnc[nH]1 + [H] (hydrogen atom) | 4.110 |
| C-O | [CH2]Cc1cc(C)c(Oc2nnc[nH]2)c(Cl)c1CCO + [OH] (hydroxyl radical) | 4.127 |
| C-O | [CH2]Cc1c(CCO)cc(C)c(Oc2nnc[nH]2)c1Cl + [OH] (hydroxyl radical) | 4.133 |
| C-H | Cc1cc(C[CH]O)c(CCO)c(Cl)c1Oc1nnc[nH]1 + [H] (hydrogen atom) | 4.160 |
| C-Cl | Cc1cc(CCO)c(CCO)[c]c1Oc1nnc[nH]1 + [Cl] (chlorine atom) | 4.202 |
| C-C | Cc1c[c]c(CCO)c(Cl)c1Oc1nnc[nH]1 + [CH2]CO | 4.478 |
| C-C | Cc1cc(CCO)[c]c(Cl)c1Oc1nnc[nH]1 + [CH2]CO | 4.566 |
| O-H | Cc1cc(CCO)c(CC[O])c(Cl)c1Oc1nnc[nH]1 + [H] (hydrogen atom) | 4.581 |
| O-H | Cc1cc(CC[O])c(CCO)c(Cl)c1Oc1nnc[nH]1 + [H] (hydrogen atom) | 4.588 |
| C-C | [CH3] (methyl radical) + OCCc1c[c]c(Oc2nnc[nH]2)c(Cl)c1CCO | 4.638 |
| C-H | Cc1[c]c(CCO)c(CCO)c(Cl)c1Oc1nnc[nH]1 + [H] (hydrogen atom) | 4.864 |
| C-H | Cc1cc(CCO)c(CCO)c(Cl)c1Oc1nn[c][nH]1 + [H] (hydrogen atom) | 5.047 |